# Conformers (calculated, gas phase, atoms numbered as in the SMILES, hydrogens last, ±0.1 kcal/mol)

## CC(=O)O[C@H]1C=C[C@@H](CN)C=C1

conformer: shape | relative energy (kcal/mol)
1: C1-C2-O4-C5 -180°; C2-O4-C5-C6 81°; C7-C8-C9-N10 62°; C8-C9-N10-H22 -58° | 0.00
2: C1-C2-O4-C5 -179°; C2-O4-C5-C6 79°; C7-C8-C9-N10 -171°; C8-C9-N10-H22 74° | 1.34
3: C1-C2-O4-C5 -179°; C2-O4-C5-C6 80°; C7-C8-C9-N10 -174°; C8-C9-N10-H22 166° | 1.41
4: C1-C2-O4-C5 178°; C2-O4-C5-C6 158°; C7-C8-C9-N10 68°; C8-C9-N10-H22 -173° | 1.62
5: C1-C2-O4-C5 180°; C2-O4-C5-C6 -65°; C7-C8-C9-N10 -176°; C8-C9-N10-H22 -80° | 3.60

## CC(=O)O[C@H]1C=C[C@H](CN)C=C1

1: C1-C2-O4-C5 -180°; C2-O4-C5-C6 80°; C7-C8-C9-N10 -63°; C8-C9-N10-H22 -59° | 0.00
2: C1-C2-O4-C5 -179°; C2-O4-C5-C6 80°; C7-C8-C9-N10 171°; C8-C9-N10-H22 169° | 1.20
3: C1-C2-O4-C5 -179°; C2-O4-C5-C6 79°; C7-C8-C9-N10 62°; C8-C9-N10-H22 56° | 1.39
4: C1-C2-O4-C5 -177°; C2-O4-C5-C6 79°; C7-C8-C9-N10 -66°; C8-C9-N10-H22 178° | 1.46
5: C1-C2-O4-C5 -180°; C2-O4-C5-C6 -65°; C7-C8-C9-N10 -63°; C8-C9-N10-H22 -59° | 3.11

## C=C[C@@H](C[C@H](C=C)C1CC1)C(=O)O

1: C1-C2-C3-C4 115°; C2-C3-C4-C5 -65°; C3-C4-C5-C6 -64°; C4-C5-C6-C7 120°; C4-C5-C8-C9 -84° | 0.00
2: C1-C2-C3-C4 122°; C2-C3-C4-C5 -178°; C3-C4-C5-C6 -170°; C4-C5-C6-C7 -123°; C4-C5-C8-C9 -89° | 0.41
3: C1-C2-C3-C4 120°; C2-C3-C4-C5 -178°; C3-C4-C5-C6 -173°; C4-C5-C6-C7 116°; C4-C5-C8-C9 -91° | 0.54
4: C1-C2-C3-C4 109°; C2-C3-C4-C5 -68°; C3-C4-C5-C6 -70°; C4-C5-C6-C7 -11°; C4-C5-C8-C9 -151° | 0.79
5: C1-C2-C3-C4 124°; C2-C3-C4-C5 -171°; C3-C4-C5-C6 -70°; C4-C5-C6-C7 117°; C4-C5-C8-C9 -84° | 1.62